## Bond lengths and angles, calculated (gas phase, atoms numbered as in the SMILES, hydrogens last)

### CC(=O)C/C(=N/O)c1ccco1

{"bond": "C1-C2", "length_angstrom": 1.505}
{"bond": "C2=O3", "length_angstrom": 1.209}
{"bond": "C2-C4", "length_angstrom": 1.524}
{"bond": "C4-C5", "length_angstrom": 1.501}
{"bond": "C5=N6", "length_angstrom": 1.287}
{"bond": "N6-O7", "length_angstrom": 1.398}
{"bond": "C5-C8", "length_angstrom": 1.450}
{"bond": "C8:C9", "length_angstrom": 1.367}
{"bond": "C9:C10", "length_angstrom": 1.426}
{"bond": "C10:C11", "length_angstrom": 1.357}
{"bond": "C11:O12", "length_angstrom": 1.353}
{"bond": "O12:C8", "length_angstrom": 1.371}

{"angle": "C1-C2-O3", "value_degrees": 122.4}
{"angle": "C1-C2-C4", "value_degrees": 117.2}
{"angle": "O3-C2-C4", "value_degrees": 120.3}
{"angle": "C2-C4-C5", "value_degrees": 114.8}
{"angle": "C4-C5-N6", "value_degrees": 115.6}
{"angle": "C4-C5-C8", "value_degrees": 118.2}
{"angle": "N6-C5-C8", "value_degrees": 126.2}
{"angle": "C5-N6-O7", "value_degrees": 112.2}
{"angle": "C5-C8-C9", "value_degrees": 136.5}
{"angle": "C5-C8-O12", "value_degrees": 114.0}
{"angle": "C9-C8-O12", "value_degrees": 109.6}
{"angle": "C8-C9-C10", "value_degrees": 106.4}
{"angle": "C9-C10-C11", "value_degrees": 106.3}
{"angle": "C10-C11-O12", "value_degrees": 110.7}

### CC(=O)C/C(CNC(C)=O)=N/O

{"bond": "C1-C2", "length_angstrom": 1.504}
{"bond": "C2=O3", "length_angstrom": 1.211}
{"bond": "C2-C4", "length_angstrom": 1.516}
{"bond": "C4-C5", "length_angstrom": 1.493}
{"bond": "C5-C6", "length_angstrom": 1.508}
{"bond": "C6-N7", "length_angstrom": 1.451}
{"bond": "N7-C8", "length_angstrom": 1.358}
{"bond": "C8-C9", "length_angstrom": 1.507}
{"bond": "C8=O10", "length_angstrom": 1.222}
{"bond": "C5=N11", "length_angstrom": 1.277}
{"bond": "N11-O12", "length_angstrom": 1.412}

{"angle": "C1-C2-O3", "value_degrees": 122.4}
{"angle": "C1-C2-C4", "value_degrees": 115.9}
{"angle": "O3-C2-C4", "value_degrees": 121.7}
{"angle": "C2-C4-C5", "value_degrees": 112.4}
{"angle": "C4-C5-C6", "value_degrees": 120.0}
{"angle": "C4-C5-N11", "value_degrees": 116.7}
{"angle": "C6-C5-N11", "value_degrees": 123.3}
{"angle": "C5-C6-N7", "value_degrees": 111.9}
{"angle": "C6-N7-C8", "value_degrees": 119.7}
{"angle": "N7-C8-C9", "value_degrees": 116.0}
{"angle": "N7-C8-O10", "value_degrees": 122.0}
{"angle": "C9-C8-O10", "value_degrees": 122.0}
{"angle": "C5-N11-O12", "value_degrees": 110.9}

### CC(=O)C/C(CO)=N/O

{"bond": "C1-C2", "length_angstrom": 1.502}
{"bond": "C2=O3", "length_angstrom": 1.214}
{"bond": "C2-C4", "length_angstrom": 1.518}
{"bond": "C4-C5", "length_angstrom": 1.497}
{"bond": "C5-C6", "length_angstrom": 1.507}
{"bond": "C6-O7", "length_angstrom": 1.408}
{"bond": "C5=N8", "length_angstrom": 1.278}
{"bond": "N8-O9", "length_angstrom": 1.407}

{"angle": "C1-C2-O3", "value_degrees": 121.8}
{"angle": "C1-C2-C4", "value_degrees": 116.0}
{"angle": "O3-C2-C4", "value_degrees": 122.1}
{"angle": "C2-C4-C5", "value_degrees": 113.9}
{"angle": "C4-C5-C6", "value_degrees": 121.4}
{"angle": "C4-C5-N8", "value_degrees": 115.4}
{"angle": "C6-C5-N8", "value_degrees": 123.2}
{"angle": "C5-C6-O7", "value_degrees": 113.1}
{"angle": "C5-N8-O9", "value_degrees": 110.4}

### CC(=O)C/C(CO)=N\O

{"bond": "C1-C2", "length_angstrom": 1.499}
{"bond": "C2=O3", "length_angstrom": 1.213}
{"bond": "C2-C4", "length_angstrom": 1.522}
{"bond": "C4-C5", "length_angstrom": 1.498}
{"bond": "C5-C6", "length_angstrom": 1.499}
{"bond": "C6-O7", "length_angstrom": 1.414}
{"bond": "C5=N8", "length_angstrom": 1.277}
{"bond": "N8-O9", "length_angstrom": 1.407}

{"angle": "C1-C2-O3", "value_degrees": 122.5}
{"angle": "C1-C2-C4", "value_degrees": 116.6}
{"angle": "O3-C2-C4", "value_degrees": 120.9}
{"angle": "C2-C4-C5", "value_degrees": 110.6}
{"angle": "C4-C5-C6", "value_degrees": 119.5}
{"angle": "C4-C5-N8", "value_degrees": 123.3}
{"angle": "C6-C5-N8", "value_degrees": 117.1}
{"angle": "C5-C6-O7", "value_degrees": 110.9}
{"angle": "C5-N8-O9", "value_degrees": 110.9}

### CC(=O)C/C(Cc1ccc(C)cc1)=N/O

{"bond": "C1-C2", "length_angstrom": 1.504}
{"bond": "C2=O3", "length_angstrom": 1.211}
{"bond": "C2-C4", "length_angstrom": 1.519}
{"bond": "C4-C5", "length_angstrom": 1.496}
{"bond": "C5-C6", "length_angstrom": 1.508}
{"bond": "C6-C7", "length_angstrom": 1.506}
{"bond": "C7:C8", "length_angstrom": 1.396}
{"bond": "C8:C9", "length_angstrom": 1.389}
{"bond": "C9:C10", "length_angstrom": 1.396}
{"bond": "C10-C11", "length_angstrom": 1.503}
{"bond": "C10:C12", "length_angstrom": 1.393}
{"bond": "C12:C13", "length_angstrom": 1.392}
{"bond": "C5=N14", "length_angstrom": 1.278}
{"bond": "N14-O15", "length_angstrom": 1.406}
{"bond": "C13:C7", "length_angstrom": 1.393}

{"angle": "C1-C2-O3", "value_degrees": 122.4}
{"angle": "C1-C2-C4", "value_degrees": 115.9}
{"angle": "O3-C2-C4", "value_degrees": 121.7}
{"angle": "C2-C4-C5", "value_degrees": 112.7}
{"angle": "C4-C5-C6", "value_degrees": 120.4}
{"angle": "C4-C5-N14", "value_degrees": 115.4}
{"angle": "C6-C5-N14", "value_degrees": 124.2}
{"angle": "C5-C6-C7", "value_degrees": 113.1}
{"angle": "C6-C7-C8", "value_degrees": 120.2}
{"angle": "C6-C7-C13", "value_degrees": 121.5}
{"angle": "C8-C7-C13", "value_degrees": 118.2}
{"angle": "C7-C8-C9", "value_degrees": 120.9}
{"angle": "C8-C9-C10", "value_degrees": 121.0}
{"angle": "C9-C10-C11", "value_degrees": 120.9}

### CC(=O)C/C(Cc1ccc(C)cc1)=N\O

{"bond": "C1-C2", "length_angstrom": 1.503}
{"bond": "C2=O3", "length_angstrom": 1.210}
{"bond": "C2-C4", "length_angstrom": 1.528}
{"bond": "C4-C5", "length_angstrom": 1.500}
{"bond": "C5-C6", "length_angstrom": 1.505}
{"bond": "C6-C7", "length_angstrom": 1.509}
{"bond": "C7:C8", "length_angstrom": 1.391}
{"bond": "C8:C9", "length_angstrom": 1.392}
{"bond": "C9:C10", "length_angstrom": 1.392}
{"bond": "C10-C11", "length_angstrom": 1.502}
{"bond": "C10:C12", "length_angstrom": 1.397}
{"bond": "C12:C13", "length_angstrom": 1.388}
{"bond": "C5=N14", "length_angstrom": 1.279}
{"bond": "N14-O15", "length_angstrom": 1.408}
{"bond": "C13:C7", "length_angstrom": 1.395}

{"angle": "C1-C2-O3", "value_degrees": 122.5}
{"angle": "C1-C2-C4", "value_degrees": 117.8}
{"angle": "O3-C2-C4", "value_degrees": 119.7}
{"angle": "C2-C4-C5", "value_degrees": 116.0}
{"angle": "C4-C5-C6", "value_degrees": 119.2}
{"angle": "C4-C5-N14", "value_degrees": 125.1}
{"angle": "C6-C5-N14", "value_degrees": 115.7}
{"angle": "C5-C6-C7", "value_degrees": 110.5}
{"angle": "C6-C7-C8", "value_degrees": 121.5}
{"angle": "C6-C7-C13", "value_degrees": 119.9}
{"angle": "C8-C7-C13", "value_degrees": 118.5}
{"angle": "C7-C8-C9", "value_degrees": 120.7}
{"angle": "C8-C9-C10", "value_degrees": 121.0}
{"angle": "C9-C10-C11", "value_degrees": 121.1}